Calculated heats of reaction (isolated molecules, 298.15 K, ±3 kJ/mol)

reaction: heat of reaction (kJ/mol)
- NCCNc1cccc(Cl)c1 + ClCl → NCC(Cl)Nc1cccc(Cl)c1 + Cl: -149
- NCCNc1cccc(Cl)c1 + ClCl → NCCNc1cccc(Cl)c1Cl + Cl: -111
- NCCNc1cccc(Cl)c1 + O[N+](=O)[O-] → NCCNc1cc(Cl)cc([N+](=O)[O-])c1 + O: -127
- NCCNc1cccc(Cl)c1 + C → CCNc1cccc(Cl)c1 + CN: 26
- NCCNc1cccc(Cl)c1 + ClCl → NC(Cl)CNc1cccc(Cl)c1 + Cl: -146
- NCCNc1cccc(Cl)c1 + ClCl → NCCNc1cc(Cl)ccc1Cl + Cl: -126
- NCCNc1cccc(Cl)c1 + C → CCN + CNc1cccc(Cl)c1: 26
- NCCNc1cccc(Cl)c1 + O[N+](=O)[O-] → NCCNc1ccc([N+](=O)[O-])c(Cl)c1 + O: -108
- C=CC(NC=CP(C)C)C(F)F + C=CC=C → C=CC(NC1CC=CCC1P(C)C)C(F)F: -135
- C=CC(NC=CP(C)C)C(F)F + Br → CP(C)C=CNC(CCBr)C(F)F: -70
- C=CC(NC=CP(C)C)C(F)F + O → C=CC(NC(O)CP(C)C)C(F)F: -38
- C=CC(NC=CP(C)C)C(F)F + Cl → CP(C)C=CNC(CCCl)C(F)F: -67
- C=CC(NC=CP(C)C)C(F)F + Br → C=CC(NC(Br)CP(C)C)C(F)F: -63
- C=CC(NC=CP(C)C)C(F)F + ClCl → C=CC(NC=CP(C)C)C(F)(F)Cl + Cl: -119
- C=CC(NC=CP(C)C)C(F)F + C=CC=C → CP(C)C=CNC(C(F)F)C1CC=CCC1: -165
- C=CC(NC=CP(C)C)C(F)F + [H][H] → CCC(NC=CP(C)C)C(F)F: -133
- CCC(=O)COP(=O)(O)O + CO → CCC(O)(COP(=O)(O)O)OC: -40
- CCC(=O)COP(=O)(O)O + CN → CCC(COP(=O)(O)O)=NC + O: -11
- CCC(=O)COP(=O)(O)O + O → CCC(=O)CO + O=P(O)(O)O: 14
- CCC(=O)COP(=O)(O)O + C → CCC + O=CCOP(=O)(O)O: 49
- CCC(=O)COP(=O)(O)O + ClCl → CCC(=O)C(Cl)OP(=O)(O)O + Cl: -110
- CCC(=O)COP(=O)(O)O + ClCl → CC(Cl)C(=O)COP(=O)(O)O + Cl: -114
- CCC(=O)COP(=O)(O)O + O → CCC(O)(O)COP(=O)(O)O: -31
- CCC(=O)COP(=O)(O)O + NO → CCC(COP(=O)(O)O)=NO + O: -39
- c1coc(C2CCCO2)c1 + ClCl → Clc1ccc(C2CCCO2)o1 + Cl: -112
- c1coc(C2CCCO2)c1 + O[N+](=O)[O-] → O=[N+]([O-])c1coc(C2CCCO2)c1 + O: -116
- c1coc(C2CCCO2)c1 + ClCl → ClC1(c2ccco2)CCCO1 + Cl: -142
- c1coc(C2CCCO2)c1 + ClCl → Clc1coc(C2CCCO2)c1 + Cl: -110
- c1coc(C2CCCO2)c1 + O[N+](=O)[O-] → O=[N+]([O-])c1ccc(C2CCCO2)o1 + O: -111
- c1coc(C2CCCO2)c1 + ClCl → ClC1CCOC1c1ccco1 + Cl: -126